Calculated weakest bonds of unstable molecules (gas phase, 298.15 K, machine-learned potential, ±0.02 eV):

molecule: weakest bond; bond dissociation enthalpy (eV)
COC(=O)CCOO: O-O; 1.951